Computed proton affinities (isolated molecules, 298.15 K, machine-learned potential, ±0.02 eV)

N#CCC(N)CS

{"ion_formed": "N#CCC([NH3+])CS", "atom": "N", "proton_affinity_ev": 9.192}
{"ion_formed": "[NH+]#CCC(N)CS", "atom": "N", "proton_affinity_ev": 8.421}

C=COB(O)C(O)Cc1cncnn1

{"ion_formed": "C=COB(O)C(O)Cc1cncn[nH+]1", "atom": "N", "proton_affinity_ev": 9.528}
{"ion_formed": "C=COB(O)C(O)Cc1cnc[nH+]n1", "atom": "N", "proton_affinity_ev": 9.123}
{"ion_formed": "C=COB(O)C(O)Cc1c[nH+]cnn1", "atom": "N", "proton_affinity_ev": 8.927}

COc1ccc(C(CCC(=O)O)(OC)OC)cc1

{"ion_formed": "COc1ccc(C(CCC(=O)O)(OC)[OH+]C)cc1", "atom": "O", "proton_affinity_ev": 9.450}
{"ion_formed": "COC(CCC(=O)O)(OC)c1ccc([OH+]C)cc1", "atom": "O", "proton_affinity_ev": 8.309}

CC(=O)c1cnc([N+](=O)[O-])nc1

{"ion_formed": "CC(=O)c1cnc([N+](=O)[O-])[nH+]c1", "atom": "N", "proton_affinity_ev": 8.676}
{"ion_formed": "CC(=[OH+])c1cnc([N+](=O)[O-])nc1", "atom": "O", "proton_affinity_ev": 7.930}

NC1CC(C(=O)O)CCC1=O

{"ion_formed": "[NH3+]C1CC(C(=O)O)CCC1=O", "atom": "N", "proton_affinity_ev": 9.767}

C=NCC(C)=O

{"ion_formed": "C=[NH+]CC(C)=O", "atom": "N", "proton_affinity_ev": 9.464}
{"ion_formed": "C=NCC(C)=[OH+]", "atom": "O", "proton_affinity_ev": 8.991}

CP(C)c1nc(N)c(N)[nH]1

{"ion_formed": "CP(C)c1[nH]c(N)c(N)[nH+]1", "atom": "N", "proton_affinity_ev": 10.195}
{"ion_formed": "C[PH+](C)c1nc(N)c(N)[nH]1", "atom": "P", "proton_affinity_ev": 9.933}
{"ion_formed": "CP(C)c1nc([NH3+])c(N)[nH]1", "atom": "N", "proton_affinity_ev": 9.545}
{"ion_formed": "CP(C)c1nc(N)c([NH3+])[nH]1", "atom": "N", "proton_affinity_ev": 9.108}

CC(=O)C(C)(C)CCl

{"ion_formed": "CC(=[OH+])C(C)(C)CCl", "atom": "O", "proton_affinity_ev": 8.716}

CC(=O)Nc1ncc(C(=O)O)cn1

{"ion_formed": "CC(=[OH+])Nc1ncc(C(=O)O)cn1", "atom": "O", "proton_affinity_ev": 9.462}
{"ion_formed": "CC(=O)Nc1ncc(C(O)=[OH+])cn1", "atom": "O", "proton_affinity_ev": 8.311}

C1CNCCC2CC2C1

{"ion_formed": "C1C[NH2+]CCC2CC2C1", "atom": "N", "proton_affinity_ev": 10.052}